**Electron affinities of radicals, calculated (gas phase, 298.15 K, ±0.02 eV)**

| radical | anion | electron affinity (eV) |
| --- | --- | --- |
| [O]c1cc(Cc2ccccc2)[nH]n1 | [O-]c1cc(Cc2ccccc2)[nH]n1 | 1.987 |
| [O]c1cc(Br)[nH]n1 | [O-]c1cc(Br)[nH]n1 | 2.344 |
| [O]c1cc(-c2ccccc2)n[nH]1 | [O-]c1cc(-c2ccccc2)n[nH]1 | 2.403 |
| [O]c1cc(C(F)(F)F)[nH]n1 | [O-]c1cc(C(F)(F)F)[nH]n1 | 2.544 |
| OC1=N[N]C(Cc2ccccc2)=C1 | Oc1cc(Cc2ccccc2)[n-]n1 | 2.677 |
| OC1=CC(c2ccccc2)=N[N]1 | Oc1cc(-c2ccccc2)n[n-]1 | 2.751 |
| OC1=N[N]C(Br)=C1 | Oc1cc(Br)[n-]n1 | 3.024 |
| OC1=N[N]C(C(F)(F)F)=C1 | Oc1cc(C(F)(F)F)[n-]n1 | 3.332 |